Reaction energies, calculated (isolated molecules, 298.15 K, from a machine-learned potential, ±2 kJ/mol):

reaction	type	reaction enthalpy (kJ/mol)	ΔG (kJ/mol)
OCc1csc(O)n1 → O=Cc1csc(O)n1 + [H][H]	loss of hydrogen from the alcohol	68	33
OCc1csc(O)n1 + O[N+](=O)[O-] → O=[N+]([O-])c1sc(O)nc1CO + O	nitration of the aromatic ring with nitric acid	-106	-98
C=C(C=CC)C(C)C + C → C=CC(=C)C(C)C + CC	exchange of groups with methane	22	19
C=C(C=CC)C(C)C + [H][H] → C=C(CCC)C(C)C	hydrogenation of the C=C bond	-102	-67
CC(=O)OOC(C)=O + ClCl → CC(=O)OOC(=O)CCl + Cl	chlorination of a saturated carbon	-90	-88
CC(=O)OOC(C)=O + [H][H] → 2 CC(=O)O	reduction of the peroxide with hydrogen	-334	-350